Geometry, calculated (gas phase, Å, at the energy minimum)

**CC/C=N\C(=O)C[N+](=O)[O-], C5H8N2O3**

18
CC/C=N\C(=O)C[N+](=O)[O-] C5H8N2O3
C -0.987 -0.315 0.983
O 3.154 0.058 0.720
H -2.589 -0.458 -0.359
H -1.580 -2.742 -0.119
H -1.107 0.137 -1.097
H -1.598 -2.224 -1.802
C -1.504 -0.590 -0.392
N -0.253 0.650 1.366
C 0.129 1.685 0.522
N 2.206 0.409 0.042
H -1.259 -1.038 1.751
H 1.809 2.344 -0.621
C -1.172 -2.017 -0.823
H 2.139 2.186 1.135
O -0.598 2.567 0.138
H -0.096 -2.160 -0.881
O 1.676 -0.254 -0.840
C 1.630 1.761 0.276

Rotational constants (GHz): 1.692, 1.133, 0.815

**CC(=O)CC(=O)N(C)CC=O, C7H11NO3**

22
CC(=O)CC(=O)N(C)CC=O C7H11NO3
C -0.801 -1.001 -2.204
O -0.453 2.225 -0.751
H -0.523 -1.145 -3.243
H 0.613 -2.325 0.683
H -0.782 0.065 -1.964
C -0.661 -0.558 0.767
H 0.640 2.123 2.123
C -0.555 2.528 0.411
H -0.955 3.512 0.711
H -1.815 -1.350 -2.018
H -1.085 -2.522 0.197
O -1.843 -0.312 0.950
O 1.248 -2.121 -1.712
C -0.149 1.625 1.554
C 1.694 0.260 0.668
C 0.182 -1.706 -1.315
H 1.848 0.858 -0.231
N 0.312 0.335 1.113
C -0.216 -1.868 0.148
H 1.975 -0.764 0.449
H 2.342 0.633 1.459
H -1.014 1.507 2.207

Rotational constants (GHz): 1.639, 0.806, 0.787

**C=C(C)C[C@](N)(C#N)N(C)C, C8H15N3**

26
C=C(C)C[C@](N)(C#N)N(C)C C8H15N3
H 0.077 -2.776 -0.881
H -0.097 0.037 -1.493
H -1.954 1.304 -1.398
H 1.110 0.955 -0.586
H -0.246 2.766 -0.404
H 3.376 -1.901 -0.149
H -1.355 3.297 0.865
H 1.747 -3.169 -1.310
C -0.393 0.098 0.639
N 0.433 0.203 1.826
H -2.889 0.239 -0.323
C -1.236 -1.131 0.699
C 0.988 -2.390 -1.336
N -1.312 1.238 0.642
H -0.153 0.150 2.649
H -3.050 1.989 -0.194
C -2.346 1.180 -0.379
H 1.102 -0.556 1.850
H 0.183 2.542 1.308
H 3.047 -0.147 0.341
C 2.695 -1.062 -0.118
C 1.470 -1.147 -0.645
N -1.848 -2.109 0.781
C 0.531 0.033 -0.601
H 0.756 -2.169 -2.380
C -0.634 2.527 0.595

Rotational constants (GHz): 1.524, 0.857, 0.716

**C=C[C@H](F)C[C@H](C=C)C1CCC1, C11H17F**

29
C=C[C@H](F)C[C@H](C=C)C1CCC1 C11H17F
H 1.358 -1.737 -1.950
C -0.721 3.576 1.320
C 1.526 -2.105 -0.939
H 0.496 0.387 -0.470
C -0.909 2.554 0.489
C -1.067 0.088 0.987
C -1.126 -0.597 -1.410
H 1.856 -2.297 1.753
C -1.811 1.396 0.771
F -2.551 1.648 1.923
C -0.245 -0.378 -0.217
H 3.582 -1.994 -0.004
H -1.927 -1.320 -1.280
H 1.631 -3.188 -0.972
C 1.694 -1.437 1.106
H -2.530 1.288 -0.045
H -0.421 0.213 1.856
C 0.505 -1.664 0.137
C 2.649 -1.445 -0.109
H -0.218 -2.423 0.443
C -0.984 0.013 -2.586
H 2.875 -0.438 -0.455
H -0.394 2.520 -0.463
H 1.671 -0.537 1.719
H -0.196 0.738 -2.749
H -1.646 -0.193 -3.415
H -1.240 3.628 2.265
H -1.806 -0.679 1.233
H -0.050 4.382 1.062

Rotational constants (GHz): 1.335, 0.529, 0.471

**C=C[C@H](F)C[C@@H](C=C)C1CCC1, C11H17F**

29
C=C[C@H](F)C[C@@H](C=C)C1CCC1 C11H17F
H -0.381 -4.242 0.368
C 0.271 0.605 1.824
H 0.909 -3.062 0.105
C -1.053 -2.242 -0.440
C 1.463 0.725 2.406
H 0.296 -2.133 2.338
H -0.685 -1.899 -1.406
F 1.649 1.154 -1.525
C -0.504 -2.378 1.642
H 1.587 1.255 3.340
H 0.956 -0.557 0.192
H 2.348 0.290 1.958
C 0.065 2.852 -1.958
C -0.473 0.865 -0.538
H -1.322 -2.843 2.191
C 0.516 2.983 -3.202
H 0.987 2.379 -0.094
H -2.049 -2.661 -0.572
C -1.008 -1.229 0.734
H 0.090 3.715 -3.871
H -0.739 3.483 -1.595
H -0.804 0.322 -1.425
C 0.585 1.862 -0.969
H -0.599 1.055 2.297
H -1.336 1.419 -0.158
C -0.139 -3.182 0.375
H 1.320 2.363 -3.571
C 0.016 -0.113 0.534
H -1.967 -0.788 1.017

Rotational constants (GHz): 1.457, 0.518, 0.440